# Reaction enthalpies from bond strengths (computed, gas phase, 298.15 K, bond dissociation enthalpies in kJ/mol, from a machine-learned potential, ±2 kJ/mol)

CS(=O)(=O)c1ccncc1Cl + S -> CS(=O)(=O)c1ccnc(S)c1Cl + [H][H]
Broken: C-H in CS(=O)(=O)c1ccncc1Cl 456, S-H in S 380
Formed: C-S in CS(=O)(=O)c1ccnc(S)c1Cl 360, H-H in [H][H] 435
ΔH = 836 - 795 = 41 kJ/mol